## Conformers of C[C@H](N)OO (computed, gas phase, atoms numbered as in the SMILES, hydrogens last, ±0.1 kcal/mol)

conformer	shape	ΔE (kcal/mol)
1	C1-C2-N3-H10 -59°; C1-C2-O4-O5 -177°; C2-O4-O5-H12 117°	0.00
2	C1-C2-N3-H10 94°; C1-C2-O4-O5 -176°; C2-O4-O5-H12 -57°; hydrogen bond O5-H···N3 2.14 Å	0.72
3	C1-C2-N3-H10 -178°; C1-C2-O4-O5 -65°; C2-O4-O5-H12 -117°	1.05
4	C1-C2-N3-H10 28°; C1-C2-O4-O5 63°; C2-O4-O5-H12 59°; hydrogen bond O5-H···N3 2.17 Å	1.68